Reaction enthalpies from bond strengths, calculated (gas phase, 298.15 K, bond dissociation enthalpies in kcal/mol, machine-learned potential, ±0.5 kcal/mol)

O=[N+]([O-])C1CCSN1 + chloromethane, CCl → methane, C + O=[N+]([O-])C1(Cl)CCSN1: ΔH -2.8 kcal/mol
  broken: H-C in O=[N+]([O-])C1CCSN1 83.3, C-Cl in chloromethane, CCl 83.6
  formed: H-C in methane, C 104.7, C-Cl in O=[N+]([O-])C1(Cl)CCSN1 65.0

O=[N+]([O-])C1SC1C=NO + ammonia, N → N[N+](=O)[O-] + ON=CC1CS1: ΔH 12.8 kcal/mol
  broken: N-C in O=[N+]([O-])C1SC1C=NO 57.7, N-H in ammonia, N 107.2
  formed: N-N in N[N+](=O)[O-] 51.5, C-H in ON=CC1CS1 100.6

O=[N+]([O-])Cn1cccn1 + chlorine, ClCl → O=[N+]([O-])Cn1ccc(Cl)n1 + hydrogen chloride, Cl: ΔH -27.0 kcal/mol
  broken: C-H in O=[N+]([O-])Cn1cccn1 117.8, Cl-Cl in chlorine, ClCl 57.8
  formed: C-Cl in O=[N+]([O-])Cn1ccc(Cl)n1 99.6, H-Cl in hydrogen chloride, Cl 103.0

O=[N+]([O-])c1ccnnc1 + chloromethane, CCl → methane, C + O=[N+]([O-])c1cnnc(Cl)c1: ΔH -3.6 kcal/mol
  broken: H-C in O=[N+]([O-])c1ccnnc1 110.0, C-Cl in chloromethane, CCl 83.6
  formed: H-C in methane, C 104.7, C-Cl in O=[N+]([O-])c1cnnc(Cl)c1 92.5